Conformers, computed (gas phase, atoms numbered as in the SMILES, hydrogens last, ±0.4 kJ/mol):

**CC(=O)N[C@@]12CC[C@@H](C#N)[C@@H]1N[C@H](CN)N2**

| conformer | shape | ΔE (kJ/mol) |
| --- | --- | --- |
| 1 | C1-C2-N4-C5 -176°; C2-N4-C5-C6 71°; N12-C13-C14-N15 -55°; C13-C14-N15-H31 174°; hydrogen bond N12-H···N15 2.26 Å; hydrogen bond N16-H···O3 2.19 Å | 0.0 |
| 2 | C1-C2-N4-C5 175°; C2-N4-C5-C6 70°; N12-C13-C14-N15 -56°; C13-C14-N15-H31 -67° | 8.8 |
| 3 | C1-C2-N4-C5 -173°; C2-N4-C5-C6 68°; N12-C13-C14-N15 -59°; C13-C14-N15-H31 -43°; hydrogen bond N16-H···O3 2.23 Å | 10.3 |
| 4 | C1-C2-N4-C5 -175°; C2-N4-C5-C6 70°; N12-C13-C14-N15 66°; C13-C14-N15-H31 67°; hydrogen bond N16-H···O3 2.20 Å | 12.6 |
| 5 | C1-C2-N4-C5 174°; C2-N4-C5-C6 70°; N12-C13-C14-N15 -63°; C13-C14-N15-H31 74° | 18.3 |

**CC(=O)N[C@@]12CC[C@@H](C#N)[C@H]1N[C@H](CN)N2**

| conformer | shape | ΔE (kJ/mol) |
| --- | --- | --- |
| 1 | C1-C2-N4-C5 174°; C2-N4-C5-C6 78°; N12-C13-C14-N15 -56°; C13-C14-N15-H31 177° | 0.0 |
| 2 | C1-C2-N4-C5 173°; C2-N4-C5-C6 78°; N12-C13-C14-N15 57°; C13-C14-N15-H31 70° | 6.5 |
| 3 | C1-C2-N4-C5 173°; C2-N4-C5-C6 77°; N12-C13-C14-N15 -176°; C13-C14-N15-H31 70° | 9.5 |
| 4 | C1-C2-N4-C5 173°; C2-N4-C5-C6 78°; N12-C13-C14-N15 -176°; C13-C14-N15-H31 58° | 10.5 |
| 5 | C1-C2-N4-C5 180°; C2-N4-C5-C6 79°; N12-C13-C14-N15 -175°; C13-C14-N15-H31 -173°; hydrogen bond N16-H···O3 2.28 Å | 11.2 |

**CC(=O)N[C@@]12CC[C@H](C#N)[C@@H]1N[C@@H](CN)N2**

| conformer | shape | ΔE (kJ/mol) |
| --- | --- | --- |
| 1 | C1-C2-N4-C5 172°; C2-N4-C5-C6 -63°; N12-C13-C14-N15 60°; C13-C14-N15-H31 174°; hydrogen bond N16-H···N15 2.22 Å | 0.0 |
| 2 | C1-C2-N4-C5 176°; C2-N4-C5-C6 -57°; N12-C13-C14-N15 -51°; C13-C14-N15-H31 177° | 1.1 |
| 3 | C1-C2-N4-C5 -177°; C2-N4-C5-C6 -64°; N12-C13-C14-N15 173°; C13-C14-N15-H31 -78° | 2.2 |
| 4 | C1-C2-N4-C5 -174°; C2-N4-C5-C6 -57°; N12-C13-C14-N15 54°; C13-C14-N15-H31 177°; hydrogen bond N4-H···N15 2.09 Å | 3.4 |
| 5 | C1-C2-N4-C5 -171°; C2-N4-C5-C6 -172°; N12-C13-C14-N15 65°; C13-C14-N15-H31 -58°; hydrogen bond N16-H···N15 2.21 Å | 10.5 |

**CC(=O)N[C@@]12CC[C@@H](Nc3snnc3N)C[C@@H]1C[C@@H](C)[C@@H](S)C2**

| conformer | shape | ΔE (kJ/mol) |
| --- | --- | --- |
| 1 | C1-C2-N4-C5 -174°; C2-N4-C5-C6 -57°; C7-C8-N9-C10 -171°; C8-N9-C10-S11 21°; N13-C14-N15-H34 -10° | 0.0 |
| 2 | C1-C2-N4-C5 172°; C2-N4-C5-C6 62°; C7-C8-N9-C10 -71°; C8-N9-C10-S11 24°; N13-C14-N15-H34 -19° | 1.3 |
| 3 | C1-C2-N4-C5 -180°; C2-N4-C5-C6 -179°; C7-C8-N9-C10 55°; C8-N9-C10-S11 30°; N13-C14-N15-H34 -27° | 4.6 |
| 4 | C1-C2-N4-C5 180°; C2-N4-C5-C6 -74°; C7-C8-N9-C10 -58°; C8-N9-C10-S11 -81°; N13-C14-N15-H34 -30°; hydrogen bond N15-H···O3 2.20 Å | 4.6 |
| 5 | C1-C2-N4-C5 -177°; C2-N4-C5-C6 -60°; C7-C8-N9-C10 83°; C8-N9-C10-S11 88°; N13-C14-N15-H34 22°; hydrogen bond N15-H···O3 2.14 Å | 6.5 |

**CC(=O)N[C@@]12CC[C@@H](Nc3snnc3N)C[C@@H]1C[C@@H](C)[C@H](S)C2**

| conformer | shape | ΔE (kJ/mol) |
| --- | --- | --- |
| 1 | C1-C2-N4-C5 177°; C2-N4-C5-C6 -61°; C7-C8-N9-C10 -63°; C8-N9-C10-S11 112°; N13-C14-N15-H34 143°; N4 on C5 equatorial; C23 on C5 axial; N9 on C8 axial; C18 on C17 equatorial; N4 on C5 axial; C6 on C5 equatorial; C16 on C17 axial; C20 on C19 equatorial; S22 on C21 equatorial | 0.0 |
| 2 | C1-C2-N4-C5 -175°; C2-N4-C5-C6 60°; C7-C8-N9-C10 -176°; C8-N9-C10-S11 29°; N13-C14-N15-H34 92°; N4 on C5 equatorial; C23 on C5 axial; N9 on C8 axial; C18 on C17 equatorial; N4 on C5 axial; C6 on C5 equatorial; C16 on C17 axial; C20 on C19 equatorial; S22 on C21 equatorial | 5.9 |
| 3 | C1-C2-N4-C5 -179°; C2-N4-C5-C6 -59°; C7-C8-N9-C10 -157°; C8-N9-C10-S11 -16°; N13-C14-N15-H34 -106° | 22.3 |
| 4 | C1-C2-N4-C5 179°; C2-N4-C5-C6 61°; C7-C8-N9-C10 -172°; C8-N9-C10-S11 25°; N13-C14-N15-H34 -27° | 23.5 |
| 5 | C1-C2-N4-C5 -170°; C2-N4-C5-C6 60°; C7-C8-N9-C10 89°; C8-N9-C10-S11 83°; N13-C14-N15-H34 158°; N4 on C5 equatorial; C23 on C5 axial; N9 on C8 axial; C18 on C17 equatorial; N4 on C5 axial; C6 on C5 equatorial; C16 on C17 axial; C20 on C19 equatorial; S22 on C21 equatorial | 27.7 |

**CC(=O)N[C@@]12CC[C@@H](Nc3snnc3N)C[C@@H]1C[C@H](C)[C@H](S)C2**

| conformer | shape | ΔE (kJ/mol) |
| --- | --- | --- |
| 1 | C1-C2-N4-C5 177°; C2-N4-C5-C6 -61°; C7-C8-N9-C10 -63°; C8-N9-C10-S11 114°; N13-C14-N15-H34 142°; N4 on C5 equatorial; C23 on C5 axial; N9 on C8 axial; C18 on C17 equatorial; N4 on C5 axial; C6 on C5 equatorial; C16 on C17 axial; C20 on C19 axial; S22 on C21 equatorial; hydrogen bond N9-H···O3 2.20 Å | 0.0 |
| 2 | C1-C2-N4-C5 -178°; C2-N4-C5-C6 61°; C7-C8-N9-C10 -160°; C8-N9-C10-S11 -22°; N13-C14-N15-H34 -97°; N4 on C5 equatorial; C23 on C5 axial; N9 on C8 axial; C18 on C17 equatorial; N4 on C5 axial; C6 on C5 equatorial; C16 on C17 axial; C20 on C19 axial; S22 on C21 equatorial | 6.3 |
| 3 | C1-C2-N4-C5 -179°; C2-N4-C5-C6 58°; C7-C8-N9-C10 -170°; C8-N9-C10-S11 28°; N13-C14-N15-H34 93° | 12.8 |
| 4 | C1-C2-N4-C5 -179°; C2-N4-C5-C6 58°; C7-C8-N9-C10 -81°; C8-N9-C10-S11 19°; N13-C14-N15-H34 103° | 19.0 |
| 5 | C1-C2-N4-C5 177°; C2-N4-C5-C6 66°; C7-C8-N9-C10 -158°; C8-N9-C10-S11 -16°; N13-C14-N15-H34 -108° | 20.6 |